## Heats of reaction, computed (isolated molecules, 298.15 K, ±0.6 kcal/mol)

reaction: type, reaction enthalpy (kcal/mol), ΔG (kcal/mol)
CC1CCC([N+](=O)[O-])(S(C)(=O)=O)C1 + ClCl (chlorine) ⇌ CC1CC(Cl)C([N+](=O)[O-])(S(C)(=O)=O)C1 + Cl (hydrogen chloride): chlorination of a saturated carbon, -25.6, -24.6
CC1CCC([N+](=O)[O-])(S(C)(=O)=O)C1 + ClCl (chlorine) ⇌ CC1CCC([N+](=O)[O-])(S(=O)(=O)CCl)C1 + Cl (hydrogen chloride): chlorination of a saturated carbon, -21.0, -20.4
CC1CCC1(N)N(C)C + ClCl (chlorine) ⇌ CN(C)C1(N)CCC1CCl + Cl (hydrogen chloride): chlorination of a saturated carbon, -30.4, -30.1
CC1CCC1(N)N(C)C + ClCl (chlorine) ⇌ CC1CCC1(N)N(C)CCl + Cl (hydrogen chloride): chlorination of a saturated carbon, -35.5, -35.0
CC1CCC1Br ⇌ CC1=CCC1 + Br (hydrogen bromide): loss of hydrogen bromide, 20.5, 9.5
CC1CCC1Br + [H][H] (hydrogen) ⇌ CCC(Br)CC: opening of the four-membered ring with hydrogen, -33.3, -26.0